# Effects of one substituent, calculated (isolated molecules, 298.15 K, ±0.02 eV)

## Bond dissociation enthalpy

| substituent | molecule | product | bond dissociation enthalpy (eV) |
| --- | --- | --- | --- |
| ethyl | C=CC(OC(=O)CCC)C1CCC1 | [CH]=C + CCCC(=O)O[CH]C1CCC1 | 4.254 |
| H | C=CC(OC(C)=O)C1CCC1 | [CH]=C + CC(=O)O[CH]C1CCC1 | 4.261 |
| cyanomethyl | C=CC(OC(=O)CCC#N)C1CCC1 | [CH]=C + N#CCCC(=O)O[CH]C1CCC1 | 4.266 |
| benzyl | C=CC(OC(=O)CCc1ccccc1)C1CCC1 | [CH]=C + O=C(CCc1ccccc1)O[CH]C1CCC1 | 4.278 |
| nitro | C=CC(OC(=O)C[N+](=O)[O-])C1CCC1 | [CH]=C + O=C(C[N+](=O)[O-])O[CH]C1CCC1 | 4.290 |
| phenoxy | C=CC(OC(=O)COc1ccccc1)C1CCC1 | [CH]=C + O=C(COc1ccccc1)O[CH]C1CCC1 | 4.291 |
| acetyl | C=CC(OC(=O)CC(C)=O)C1CCC1 | [CH]=C + CC(=O)CC(=O)O[CH]C1CCC1 | 4.292 |
| 4-methylphenyl | C=CC(OC(=O)Cc1ccc(C)cc1)C1CCC1 | [CH]=C + Cc1ccc(CC(=O)O[CH]C2CCC2)cc1 | 4.313 |

| substituent | molecule | product | bond dissociation enthalpy (eV) |
| --- | --- | --- | --- |
| carbamoyl | NCC(=O)Nc1cccc(C(N)=O)c1 | NCC(=O)Nc1cc[c]c(C(N)=O)c1 + [H] | 4.849 |
| dimethylamino | CN(C)c1cccc(NC(=O)CN)c1 | CN(C)c1[c]ccc(NC(=O)CN)c1 + [H] | 4.853 |
| tert-butyl | CC(C)(C)c1cccc(NC(=O)CN)c1 | CC(C)(C)c1[c]ccc(NC(=O)CN)c1 + [H] | 4.857 |
| cyclopropyl | NCC(=O)Nc1cccc(C2CC2)c1 | NCC(=O)Nc1cc[c]c(C2CC2)c1 + [H] | 4.881 |
| acetyl | CC(=O)c1cccc(NC(=O)CN)c1 | CC(=O)c1[c]ccc(NC(=O)CN)c1 + [H] | 4.881 |
| vinyl | C=Cc1cccc(NC(=O)CN)c1 | C=Cc1[c]ccc(NC(=O)CN)c1 + [H] | 4.904 |
| aminomethyl | NCC(=O)Nc1cccc(CN)c1 | NCC(=O)Nc1cc[c]c(CN)c1 + [H] | 4.909 |
| ethyl | CCc1cccc(NC(=O)CN)c1 | CCc1[c]ccc(NC(=O)CN)c1 + [H] | 4.909 |
| methyl | Cc1cccc(NC(=O)CN)c1 | Cc1[c]ccc(NC(=O)CN)c1 + [H] | 4.910 |
| benzyl | NCC(=O)Nc1cccc(Cc2ccccc2)c1 | NCC(=O)Nc1cc[c]c(Cc2ccccc2)c1 + [H] | 4.911 |
| H | NCC(=O)Nc1ccccc1 | NCC(=O)Nc1cc[c]cc1 + [H] | 4.915 |
| hydroxymethyl | NCC(=O)Nc1cccc(CO)c1 | NCC(=O)Nc1cc[c]c(CO)c1 + [H] | 4.915 |
| methylthio | CSc1cccc(NC(=O)CN)c1 | CSc1[c]ccc(NC(=O)CN)c1 + [H] | 4.928 |
| amino | NCC(=O)Nc1cccc(N)c1 | NCC(=O)Nc1cc[c]c(N)c1 + [H] | 4.939 |
| methoxycarbonyl | COC(=O)c1cccc(NC(=O)CN)c1 | COC(=O)c1[c]ccc(NC(=O)CN)c1 + [H] | 4.959 |
| carboxy | NCC(=O)Nc1cccc(C(=O)O)c1 | NCC(=O)Nc1cc[c]c(C(=O)O)c1 + [H] | 4.966 |
| ethynyl | C#Cc1cccc(NC(=O)CN)c1 | C#Cc1[c]ccc(NC(=O)CN)c1 + [H] | 4.969 |
| bromo | NCC(=O)Nc1cccc(Br)c1 | NCC(=O)Nc1cc[c]c(Br)c1 + [H] | 4.974 |
| chloro | NCC(=O)Nc1cccc(Cl)c1 | NCC(=O)Nc1cc[c]c(Cl)c1 + [H] | 4.991 |
| nitro | NCC(=O)Nc1cccc([N+](=O)[O-])c1 | NCC(=O)Nc1cc[c]c([N+](=O)[O-])c1 + [H] | 5.037 |

## Deprotonation enthalpy

| substituent | molecule | product | deprotonation enthalpy (eV) |
| --- | --- | --- | --- |
| carboxy | O=CCC#CCC(=O)O | O=C[CH-]C#CCC(=O)O | 14.385 |
| nitro | O=CCC#CC[N+](=O)[O-] | O=C[CH-]C#CC[N+](=O)[O-] | 14.526 |
| methylsulfonyl | CS(=O)(=O)CC#CCC=O | CS(=O)(=O)CC#C[CH-]C=O | 14.567 |
| carbamoyl | NC(=O)CC#CCC=O | NC(=O)CC#C[CH-]C=O | 14.594 |
| acetamido | CC(=O)NCC#CCC=O | CC(=O)NCC#C[CH-]C=O | 14.672 |
| cyano | N#CCC#CCC=O | N#CCC#C[CH-]C=O | 14.708 |
| chloro | O=CCC#CCCl | O=C[CH-]C#CCCl | 14.786 |
| trifluoromethyl | O=CCC#CCC(F)(F)F | O=C[CH-]C#CCC(F)(F)F | 14.807 |
| hydroxy | O=CCC#CCO | O=C[CH-]C#CCO | 14.809 |
| acetyl | CC(=O)CC#CCC=O | CC(=O)CC#C[CH-]C=O | 14.821 |
| formyl | O=CCC#CCC=O | O=C[CH-]C#CCC=O | 14.828 |
| acetoxy | CC(=O)OCC#CCC=O | CC(=O)OCC#C[CH-]C=O | 14.869 |
| methylthio | CSCC#CCC=O | CSCC#C[CH-]C=O | 14.886 |
| methoxycarbonyl | COC(=O)CC#CCC=O | COC(=O)CC#C[CH-]C=O | 14.976 |
| amino | NCC#CCC=O | NCC#C[CH-]C=O | 14.992 |
| ethynyl | C#CCC#CCC=O | C#CCC#C[CH-]C=O | 15.013 |
| vinyl | C=CCC#CCC=O | C=CCC#C[CH-]C=O | 15.072 |
| tert-butyl | CC(C)(C)CC#CCC=O | CC(C)(C)CC#C[CH-]C=O | 15.081 |
| isopropyl | CC(C)CC#CCC=O | CC(C)CC#C[CH-]C=O | 15.122 |
| H | CC#CCC=O | CC#C[CH-]C=O | 15.202 |